# Electron affinities of radicals, computed (isolated molecules, 298.15 K, from a machine-learned potential, ±0.02 eV)

{"radical": "C=C([O])C[SiH3]", "anion": "C=C([O-])C[SiH3]", "electron_affinity_ev": 1.915}
{"radical": "[CH2]C(=O)OC(C)CC", "anion": "[CH2-]C(=O)OC(C)CC", "electron_affinity_ev": 1.747}
{"radical": "[NH]S(=O)(=O)c1cc[nH]c1", "anion": "[NH-]S(=O)(=O)c1cc[nH]c1", "electron_affinity_ev": 3.164}
{"radical": "NS(=O)(=O)C1=C[N]C=C1", "anion": "NS(=O)(=O)c1cc[n-]c1", "electron_affinity_ev": 3.247}
{"radical": "O=NCC[S]", "anion": "O=NCC[S-]", "electron_affinity_ev": 2.421}
{"radical": "[O]C(=O)CC1C=CC1", "anion": "O=C([O-])CC1C=CC1", "electron_affinity_ev": 3.423}
{"radical": "O=C(O)[CH]C1C=CC1", "anion": "O=C(O)[CH-]C1C=CC1", "electron_affinity_ev": 1.785}